Computed bond dissociation enthalpy by substituent (isolated molecules, 298.15 K, from a machine-learned potential, ±0.02 eV):

substituent: molecule; product; bond dissociation enthalpy (eV)
- aminomethyl: [N-]=[N+]=NC(=O)CCCN; [CH2]C(=O)N=[N+]=[N-] + [CH2]CN; 3.740
- bromo: [N-]=[N+]=NC(=O)CCBr; [CH2]C(=O)N=[N+]=[N-] + [CH2]Br; 3.662
- methyl: CCCC(=O)N=[N+]=[N-]; [CH2]C + [CH2]C(=O)N=[N+]=[N-]; 3.677
- nitro: [N-]=[N+]=NC(=O)CC[N+](=O)[O-]; [CH2]C(=O)N=[N+]=[N-] + [CH2][N+](=O)[O-]; 3.710
- H: CCC(=O)N=[N+]=[N-]; [CH3] + [CH2]C(=O)N=[N+]=[N-]; 3.723
- chloro: [N-]=[N+]=NC(=O)CCCl; [CH2]C(=O)N=[N+]=[N-] + [CH2]Cl; 3.612
- cyclopropyl: [N-]=[N+]=NC(=O)CCC1CC1; [CH2]C(=O)N=[N+]=[N-] + [CH2]C1CC1; 3.589

- peroxycarboxy: NC(=O)CC(O)CC(=O)OO; NC(=O)C[CH]O + [CH2]C(=O)OO; 3.611
- H: CC(O)CC(N)=O; [CH3] + NC(=O)C[CH]O; 3.751
- ethynyl: C#CCC(O)CC(N)=O; C#C[CH2] + NC(=O)C[CH]O; 3.298
- methoxycarbonyl: COC(=O)CC(O)CC(N)=O; [CH2]C(=O)OC + NC(=O)C[CH]O; 3.637
- phosphonooxy: NC(=O)CC(O)COP(=O)(O)O; NC(=O)C[CH]O + [CH2]OP(=O)(O)O; 3.957
- methyl: CCC(O)CC(N)=O; [CH2]C + NC(=O)C[CH]O; 3.710
- vinyl: C=CCC(O)CC(N)=O; [CH2]C=C + NC(=O)C[CH]O; 3.114
- nitro: NC(=O)CC(O)C[N+](=O)[O-]; NC(=O)C[CH]O + [CH2][N+](=O)[O-]; 3.780
- methylthio: CSCC(O)CC(N)=O; [CH2]SC + NC(=O)C[CH]O; 3.427
- chloro: NC(=O)CC(O)CCl; NC(=O)C[CH]O + [CH2]Cl; 3.704
- acetamido: CC(=O)NCC(O)CC(N)=O; [CH2]NC(C)=O + NC(=O)C[CH]O; 3.647
- phenyl: NC(=O)CC(O)Cc1ccccc1; NC(=O)C[CH]O + [CH2]c1ccccc1; 3.244
- aminomethyl: NCCC(O)CC(N)=O; [CH2]CN + NC(=O)C[CH]O; 3.859
- trifluoromethyl: NC(=O)CC(O)CC(F)(F)F; NC(=O)C[CH]O + [CH2]C(F)(F)F; 3.832
- methoxy: COCC(O)CC(N)=O; [CH2]OC + NC(=O)C[CH]O; 3.611
- cyano: N#CCC(O)CC(N)=O; [CH2]C#N + NC(=O)C[CH]O; 3.490
- hydroxymethyl: NC(=O)CC(O)CCO; NC(=O)C[CH]O + [CH2]CO; 3.841
- methylsulfonyl: CS(=O)(=O)CC(O)CC(N)=O; [CH2]S(C)(=O)=O + NC(=O)C[CH]O; 3.959
- formyl: NC(=O)CC(O)CC=O; NC(=O)C[CH]O + [CH2]C=O; 3.471
- cyclopropyl: NC(=O)CC(O)CC1CC1; NC(=O)C[CH]O + [CH2]C1CC1; 3.602
- mercapto: NC(=O)CC(O)CS; NC(=O)C[CH]O + [CH2]S; 3.509
- isopropyl: CC(C)CC(O)CC(N)=O; [CH2]C(C)C + NC(=O)C[CH]O; 3.685
- hydroxy: NC(=O)CC(O)CO; NC(=O)C[CH]O + [CH2]O; 3.696
- carboxy: NC(=O)CC(O)CC(=O)O; NC(=O)C[CH]O + [CH2]C(=O)O; 3.620
- acetoxy: CC(=O)OCC(O)CC(N)=O; [CH2]OC(C)=O + NC(=O)C[CH]O; 3.780
- nitroamino: NC(=O)CC(O)CN[N+](=O)[O-]; NC(=O)C[CH]O + [CH2]N[N+](=O)[O-]; 3.596
- ethyl: CCCC(O)CC(N)=O; [CH2]CC + NC(=O)C[CH]O; 3.688
- amino: NCC(O)CC(N)=O; [CH2]N + NC(=O)C[CH]O; 3.492
- acetyl: CC(=O)CC(O)CC(N)=O; [CH2]C(C)=O + NC(=O)C[CH]O; 3.565
- dimethylamino: CN(C)CC(O)CC(N)=O; [CH2]N(C)C + NC(=O)C[CH]O; 3.435
- benzyl: NC(=O)CC(O)CCc1ccccc1; NC(=O)C[CH]O + [CH2]Cc1ccccc1; 3.783
- fluoro: NC(=O)CC(O)CF; NC(=O)C[CH]O + [CH2]F; 3.818
- carbamoyl: NC(=O)CC(O)CC(N)=O; [CH2]C(N)=O + NC(=O)C[CH]O; 3.713
- tert-butyl: CC(C)(C)CC(O)CC(N)=O; [CH2]C(C)(C)C + NC(=O)C[CH]O; 3.676
- bromo: NC(=O)CC(O)CBr; NC(=O)C[CH]O + [CH2]Br; 3.749
- azido: [N-]=[N+]=NCC(O)CC(N)=O; [CH2]N=[N+]=[N-] + NC(=O)C[CH]O; 3.390

- H: CNC(=O)NCCc1ccccc1; [CH2]NC(=O)NCCc1ccccc1 + [H]; 4.060
- vinyl: C=CCNC(=O)NCCc1ccccc1; C=C[CH]NC(=O)NCCc1ccccc1 + [H]; 3.478
- acetyl: CC(=O)CNC(=O)NCCc1ccccc1; CC(=O)[CH]NC(=O)NCCc1ccccc1 + [H]; 3.468
- nitro: O=C(NCCc1ccccc1)NC[N+](=O)[O-]; O=C(N[CH][N+](=O)[O-])NCCc1ccccc1 + [H]; 3.849
- chloro: O=C(NCCl)NCCc1ccccc1; O=C(N[CH]Cl)NCCc1ccccc1 + [H]; 4.180
- methoxy: COCNC(=O)NCCc1ccccc1; CO[CH]NC(=O)NCCc1ccccc1 + [H]; 4.205
- tert-butyl: CC(C)(C)CNC(=O)NCCc1ccccc1; CC(C)(C)[CH]NC(=O)NCCc1ccccc1 + [H]; 4.106
- carboxy: O=C(O)CNC(=O)NCCc1ccccc1; O=C(O)[CH]NC(=O)NCCc1ccccc1 + [H]; 3.658
- aminomethyl: NCCNC(=O)NCCc1ccccc1; NC[CH]NC(=O)NCCc1ccccc1 + [H]; 3.993
- methylthio: CSCNC(=O)NCCc1ccccc1; CS[CH]NC(=O)NCCc1ccccc1 + [H]; 4.031
- carbamoyl: NC(=O)CNC(=O)NCCc1ccccc1; NC(=O)[CH]NC(=O)NCCc1ccccc1 + [H]; 3.789
- methyl: CCNC(=O)NCCc1ccccc1; C[CH]NC(=O)NCCc1ccccc1 + [H]; 4.028
- formyl: O=CCNC(=O)NCCc1ccccc1; O=C[CH]NC(=O)NCCc1ccccc1 + [H]; 3.394
- methoxycarbonyl: COC(=O)CNC(=O)NCCc1ccccc1; COC(=O)[CH]NC(=O)NCCc1ccccc1 + [H]; 3.597
- amino: NCNC(=O)NCCc1ccccc1; N[CH]NC(=O)NCCc1ccccc1 + [H]; 3.980
- ethyl: CCCNC(=O)NCCc1ccccc1; CC[CH]NC(=O)NCCc1ccccc1 + [H]; 4.045
- fluoro: O=C(NCF)NCCc1ccccc1; O=C(N[CH]F)NCCc1ccccc1 + [H]; 4.289
- ethynyl: C#CCNC(=O)NCCc1ccccc1; C#C[CH]NC(=O)NCCc1ccccc1 + [H]; 3.551
- hydroxy: O=C(NCO)NCCc1ccccc1; O=C(N[CH]O)NCCc1ccccc1 + [H]; 4.118
- dimethylamino: CN(C)CNC(=O)NCCc1ccccc1; CN(C)[CH]NC(=O)NCCc1ccccc1 + [H]; 4.031
- mercapto: O=C(NCS)NCCc1ccccc1; O=C(N[CH]S)NCCc1ccccc1 + [H]; 3.995
- methylsulfonyl: CS(=O)(=O)CNC(=O)NCCc1ccccc1; CS(=O)(=O)[CH]NC(=O)NCCc1ccccc1 + [H]; 4.090
- acetamido: CC(=O)NCNC(=O)NCCc1ccccc1; CC(=O)N[CH]NC(=O)NCCc1ccccc1 + [H]; 4.107
- hydroxymethyl: O=C(NCCO)NCCc1ccccc1; O=C(N[CH]CO)NCCc1ccccc1 + [H]; 4.094
- isopropyl: CC(C)CNC(=O)NCCc1ccccc1; CC(C)[CH]NC(=O)NCCc1ccccc1 + [H]; 4.157
- cyano: N#CCNC(=O)NCCc1ccccc1; N#C[CH]NC(=O)NCCc1ccccc1 + [H]; 3.689
- bromo: O=C(NCBr)NCCc1ccccc1; O=C(N[CH]Br)NCCc1ccccc1 + [H]; 4.189
- cyclopropyl: O=C(NCCc1ccccc1)NCC1CC1; O=C(N[CH]C1CC1)NCCc1ccccc1 + [H]; 4.008
- trifluoromethyl: O=C(NCCc1ccccc1)NCC(F)(F)F; O=C(N[CH]C(F)(F)F)NCCc1ccccc1 + [H]; 4.147
- acetoxy: CC(=O)OCNC(=O)NCCc1ccccc1; CC(=O)O[CH]NC(=O)NCCc1ccccc1 + [H]; 4.308